**Proton affinities, calculated (isolated molecules, 298.15 K, machine-learned potential, ±2 kJ/mol)**

N#Cc1ccc(N)nn1

ion formed: atom; proton affinity (kJ/mol)
- N#Cc1ccc(N)[nH+]n1: N; 892.2
- N#Cc1ccc(N)n[nH+]1: N; 891.2
- [NH+]#Cc1ccc(N)nn1: N; 817.4
- N#Cc1ccc([NH3+])nn1: N; 793.0

NC(=O)c1ccc(-c2ccccc2)nn1

- NC(=O)c1ccc(-c2ccccc2)[nH+]n1: N; 930.8
- NC(=O)c1ccc(-c2ccccc2)n[nH+]1: N; 922.4
- NC(=[OH+])c1ccc(-c2ccccc2)nn1: O; 886.8

NC(=O)c1ccc(Br)nn1

- NC(=O)c1ccc(Br)n[nH+]1: N; 881.4
- NC(=O)c1ccc(Br)[nH+]n1: N; 881.1
- NC(=[OH+])c1ccc(Br)nn1: O; 855.3

NC(=O)c1ccc(C2CC2)nn1

- NC(=O)c1ccc(C2CC2)[nH+]n1: N; 926.8
- NC(=O)c1ccc(C2CC2)n[nH+]1: N; 922.5
- NC(=[OH+])c1ccc(C2CC2)nn1: O; 882.5

NC(=O)c1ccc(C=O)nn1

- NC(=O)c1ccc(C=O)n[nH+]1: N; 874.4
- NC(=O)c1ccc(C=O)[nH+]n1: N; 873.4
- NC(=[OH+])c1ccc(C=O)nn1: O; 847.2
- NC(=O)c1ccc(C=[OH+])nn1: O; 792.2

NC(=O)c1ccc(CO)nn1

- NC(=O)c1ccc(CO)[nH+]n1: N; 923.6
- NC(=O)c1ccc(CO)n[nH+]1: N; 909.8
- NC(=[OH+])c1ccc(CO)nn1: O; 876.6

NC(=O)c1ccc(Cc2ccccc2)nn1

- NC(=O)c1ccc(Cc2ccccc2)[nH+]n1: N; 940.5
- NC(=O)c1ccc(Cc2ccccc2)n[nH+]1: N; 922.5
- NC(=[OH+])c1ccc(Cc2ccccc2)nn1: O; 885.2

NC(=O)c1ccc(O)nn1

- NC(=O)c1ccc(O)n[nH+]1: N; 896.6
- NC(=O)c1ccc(O)[nH+]n1: N; 884.2
- NC(=[OH+])c1ccc(O)nn1: O; 873.7
- NC(=O)c1ccc([OH2+])nn1: O; 685.5